Computed vibrations (gas phase, harmonic)

CC(C)CC(=N)OCO, C6H13NO2

Frequencies (harmonic, cm-1): 43, 60, 91, 177, 190, 232, 254, 308, 316, 381, 403, 432, 511, 613, 670, 736, 838, 854, 863, 918, 938, 970, 984, 1020, 1074, 1114, 1139, 1146, 1158, 1203, 1255, 1308, 1315, 1374, 1381, 1395, 1410, 1426, 1449, 1472, 1478, 1494, 1502, 1512, 1516, 1518, 1695, 3026, 3028, 3039, 3057, 3063, 3091, 3099, 3107, 3114, 3117, 3168, 3537, 3734
Zero-point energy: 122.0 kcal/mol
Entropy at 298.15 K (vibrations below 60 cm^-1 counted as 60): 416.1 J/(mol K)
Rotational constants (GHz): 3.117, 0.858, 0.836

CC(=O)N(C(=O)c1nonc1Cl)c1cncnc1OCF, C10H7ClFN5O4

Frequencies (harmonic, cm-1): 30, 35, 38, 54, 66, 69, 86, 100, 112, 141, 186, 212, 224, 251, 256, 297, 333, 340, 356, 384, 434, 465, 479, 508, 549, 564, 590, 598, 622, 629, 660, 702, 725, 774, 796, 848, 868, 907, 929, 938, 956, 1007, 1030, 1042, 1065, 1068, 1101, 1138, 1167, 1183, 1222, 1245, 1269, 1289, 1300, 1340, 1356, 1412, 1426, 1444, 1454, 1465, 1482, 1486, 1496, 1526, 1575, 1619, 1645, 1769, 1787, 3074, 3114, 3156, 3177, 3191, 3195, 3205
Zero-point energy: 115.3 kcal/mol
Entropy at 298.15 K (vibrations below 60 cm^-1 counted as 60): 590.3 J/(mol K)
Rotational constants (GHz): 0.386, 0.286, 0.226

N[C@@H](O)C(=O)NCc1ccc(F)cc1, C9H11FN2O2

Frequencies (harmonic, cm-1): 20, 35, 47, 83, 120, 178, 240, 262, 307, 348, 364, 400, 423, 424, 471, 487, 502, 521, 574, 600, 645, 657, 723, 771, 793, 835, 850, 867, 868, 893, 959, 991, 1018, 1036, 1059, 1114, 1126, 1150, 1178, 1203, 1236, 1255, 1264, 1284, 1313, 1322, 1346, 1383, 1392, 1452, 1480, 1484, 1553, 1577, 1645, 1659, 1674, 1734, 3020, 3071, 3127, 3178, 3189, 3216, 3217, 3504, 3595, 3601, 3693
Zero-point energy: 125.2 kcal/mol
Entropy at 298.15 K (vibrations below 60 cm^-1 counted as 60): 474.3 J/(mol K)
Rotational constants (GHz): 1.437, 0.308, 0.296

C#CC[C@@H](c1ccccc1)[C@@H]1CO1, C12H12O

Frequencies (harmonic, cm-1): 27, 51, 64, 99, 124, 185, 215, 281, 324, 337, 375, 410, 463, 496, 566, 611, 628, 645, 654, 710, 762, 788, 852, 856, 882, 927, 940, 969, 979, 986, 1005, 1020, 1050, 1069, 1097, 1107, 1140, 1161, 1173, 1182, 1202, 1212, 1229, 1266, 1290, 1323, 1350, 1359, 1382, 1454, 1484, 1489, 1534, 1535, 1633, 1654, 2178, 3044, 3059, 3092, 3113, 3120, 3170, 3174, 3187, 3197, 3208, 3209, 3465
Zero-point energy: 128.4 kcal/mol
Entropy at 298.15 K (vibrations below 60 cm^-1 counted as 60): 456.3 J/(mol K)
Rotational constants (GHz): 0.999, 0.639, 0.468